Conformers, calculated (isolated molecules, atoms numbered as in the SMILES, hydrogens last, ±0.004 eV):

O=S(=O)(Nc1cnnc2cnnnc12)c1ccon1:

{"conformer": "1", "shape": "O1-S2-N4-C5 -179°; S2-N4-C5-C6 -29°; O1-S2-C15-C16 -73°", "energy_above_the_lowest_ev": 0.000}
{"conformer": "2", "shape": "O1-S2-N4-C5 42°; S2-N4-C5-C6 -10°; O1-S2-C15-C16 147°", "energy_above_the_lowest_ev": 0.019}
{"conformer": "3", "shape": "O1-S2-N4-C5 -150°; S2-N4-C5-C6 138°; O1-S2-C15-C16 113°", "energy_above_the_lowest_ev": 0.196}

O=C(O[C@@H]1CN[C@@H]2CC[C@@H]21)c1nc[nH]n1:

{"conformer": "1", "shape": "O1-C2-O3-C4 1°; C2-O3-C4-C5 -172°; O1-C2-C11-N12 -179°", "energy_above_the_lowest_ev": 0.000}
{"conformer": "2", "shape": "O1-C2-O3-C4 0°; C2-O3-C4-C5 -75°; O1-C2-C11-N12 -2°", "energy_above_the_lowest_ev": 0.011}
{"conformer": "3", "shape": "O1-C2-O3-C4 0°; C2-O3-C4-C5 -76°; O1-C2-C11-N12 1°", "energy_above_the_lowest_ev": 0.036}
{"conformer": "4", "shape": "O1-C2-O3-C4 2°; C2-O3-C4-C5 -176°; O1-C2-C11-N12 -172°", "energy_above_the_lowest_ev": 0.044}
{"conformer": "5", "shape": "O1-C2-O3-C4 0°; C2-O3-C4-C5 -83°; O1-C2-C11-N12 -178°", "energy_above_the_lowest_ev": 0.069}

O=C(O[C@@H]1CN[C@@H]2CC[C@H]21)c1nc[nH]n1:

{"conformer": "1", "shape": "O1-C2-O3-C4 1°; C2-O3-C4-C5 -71°; O1-C2-C11-N12 -177°", "energy_above_the_lowest_ev": 0.000}
{"conformer": "2", "shape": "O1-C2-O3-C4 1°; C2-O3-C4-C5 -175°; O1-C2-C11-N12 2°", "energy_above_the_lowest_ev": 0.009}
{"conformer": "3", "shape": "O1-C2-O3-C4 2°; C2-O3-C4-C5 -72°; O1-C2-C11-N12 1°", "energy_above_the_lowest_ev": 0.031}
{"conformer": "4", "shape": "O1-C2-O3-C4 0°; C2-O3-C4-C5 -173°; O1-C2-C11-N12 -176°", "energy_above_the_lowest_ev": 0.035}
{"conformer": "5", "shape": "O1-C2-O3-C4 -1°; C2-O3-C4-C5 55°; O1-C2-C11-N12 179°", "energy_above_the_lowest_ev": 0.106}

O=C(O[C@@H]1CN[C@H]2CC[C@@H]21)c1nc[nH]n1:

{"conformer": "1", "shape": "O1-C2-O3-C4 2°; C2-O3-C4-C5 -173°; O1-C2-C11-N12 -176°", "energy_above_the_lowest_ev": 0.000}
{"conformer": "2", "shape": "O1-C2-O3-C4 1°; C2-O3-C4-C5 -78°; O1-C2-C11-N12 -179°", "energy_above_the_lowest_ev": 0.009}
{"conformer": "3", "shape": "O1-C2-O3-C4 2°; C2-O3-C4-C5 -173°; O1-C2-C11-N12 -177°", "energy_above_the_lowest_ev": 0.054}
{"conformer": "4", "shape": "O1-C2-O3-C4 0°; C2-O3-C4-C5 -76°; O1-C2-C11-N12 1°", "energy_above_the_lowest_ev": 0.055}
{"conformer": "5", "shape": "O1-C2-O3-C4 1°; C2-O3-C4-C5 18°; O1-C2-C11-N12 -4°", "energy_above_the_lowest_ev": 0.218}

O=C(O[C@@H]1CN[C@H]2CC[C@H]21)c1nc[nH]n1:

{"conformer": "1", "shape": "O1-C2-O3-C4 2°; C2-O3-C4-C5 -168°; O1-C2-C11-N12 -177°", "energy_above_the_lowest_ev": 0.000}
{"conformer": "2", "shape": "O1-C2-O3-C4 0°; C2-O3-C4-C5 -167°; O1-C2-C11-N12 0°", "energy_above_the_lowest_ev": 0.004}
{"conformer": "3", "shape": "O1-C2-O3-C4 0°; C2-O3-C4-C5 -81°; O1-C2-C11-N12 179°", "energy_above_the_lowest_ev": 0.007}
{"conformer": "4", "shape": "O1-C2-O3-C4 0°; C2-O3-C4-C5 -79°; O1-C2-C11-N12 3°", "energy_above_the_lowest_ev": 0.100}
{"conformer": "5", "shape": "O1-C2-O3-C4 0°; C2-O3-C4-C5 -168°; O1-C2-C11-N12 1°", "energy_above_the_lowest_ev": 0.108}

CC(=O)C[C@@H](N)COC(C)=O:

{"conformer": "1", "shape": "C1-C2-C4-C5 -173°; C2-C4-C5-N6 65°; C4-C5-N6-H18 -71°; C4-C5-C7-O8 178°; C5-C7-O8-C9 179°", "energy_above_the_lowest_ev": 0.000}
{"conformer": "2", "shape": "C1-C2-C4-C5 -177°; C2-C4-C5-N6 65°; C4-C5-N6-H18 -71°; C4-C5-C7-O8 177°; C5-C7-O8-C9 -87°", "energy_above_the_lowest_ev": 0.008}
{"conformer": "3", "shape": "C1-C2-C4-C5 180°; C2-C4-C5-N6 67°; C4-C5-N6-H18 -64°; C4-C5-C7-O8 65°; C5-C7-O8-C9 85°", "energy_above_the_lowest_ev": 0.028}
{"conformer": "4", "shape": "C1-C2-C4-C5 161°; C2-C4-C5-N6 171°; C4-C5-N6-H18 63°; C4-C5-C7-O8 -67°; C5-C7-O8-C9 100°", "energy_above_the_lowest_ev": 0.033}
{"conformer": "5", "shape": "C1-C2-C4-C5 -177°; C2-C4-C5-N6 -61°; C4-C5-N6-H18 70°; C4-C5-C7-O8 56°; C5-C7-O8-C9 83°; hydrogen bond N6-H···O3 2.28 Å", "energy_above_the_lowest_ev": 0.040}